## Computed deprotonation enthalpies (isolated molecules, 298.15 K, from a machine-learned potential, ±0.6 kcal/mol)

### NCc1ccc2cccc(F)c2c1

ion formed	atom	deprotonation enthalpy (kcal/mol)
[NH-]Cc1ccc2cccc(F)c2c1	N	385.1

### CSCN(C)C(=O)CC#N

ion formed	atom	deprotonation enthalpy (kcal/mol)
CSCN(C)C(=O)[CH-]C#N	C	340.5

### O=C(O)c1cscc1-c1ccccc1

ion formed	atom	deprotonation enthalpy (kcal/mol)
O=C([O-])c1cscc1-c1ccccc1	O	337.6